Computed acidities (isolated molecules, 298.15 K, ±0.6 kcal/mol):

**Nc1ccc(CC(N)(O)C2CCC2)cc1**

ion formed	atom	deprotonation enthalpy (kcal/mol)
[NH-]c1ccc(CC(N)(O)C2CCC2)cc1	N	361.7
Nc1ccc(CC(N)([O-])C2CCC2)cc1	O	364.1
[NH-]C(O)(Cc1ccc(N)cc1)C1CCC1	N	377.9

**COCC(=O)CCC=O**

ion formed	atom	deprotonation enthalpy (kcal/mol)
COCC(=O)C[CH-]C=O	C	351.7
COCC(=O)[CH-]CC=O	C	353.5
CO[CH-]C(=O)CCC=O	C	358.0

**CC(C)(C)N1CCC(S(C)(=O)=O)CC1**

ion formed	atom	deprotonation enthalpy (kcal/mol)
[CH2-]S(=O)(=O)C1CCN(C(C)(C)C)CC1	C	365.8
CC(C)(C)N1CC[C-](S(C)(=O)=O)CC1	C	368.6

**C=CCCCCS(C)(=O)=O**

ion formed	atom	deprotonation enthalpy (kcal/mol)
C=CCCCCS([CH2-])(=O)=O	C	366.1
C=CCCC[CH-]S(C)(=O)=O	C	366.2

**CC(=O)OC1COC(S(C)(=O)=O)C1**

ion formed	atom	deprotonation enthalpy (kcal/mol)
[CH2-]C(=O)OC1COC(S(C)(=O)=O)C1	C	359.6
[CH2-]S(=O)(=O)C1CC(OC(C)=O)CO1	C	363.1
CC(=O)OC1CO[C-](S(C)(=O)=O)C1	C	369.5